## Enthalpies of isomers, computed (isolated molecules, 298.15 K)

### C6H7BrFN (±0.8 kJ/mol)

isomer: enthalpy above the lowest of these (kJ/mol)
- C#CC[C@]1(Br)C[C@@]1(N)F: 0.0
- C#CC[C@]1(Br)C[C@]1(N)F: 1.1

### C10H12N2 (±2 kJ/mol)

- c1ccc(C[C@H]2CCN=N2)cc1: 0.0
- C=CN[C@H](C=C)c1ccncc1: 41.6
- C(=N\CC1CC1)/c1ccncc1: 47.3
- C#CCNc1cccc(CN)c1: 97.5

### C10H14O4 (±1 kJ/mol)

- C=C[C@H](CC(=O)O)OC/C=C/C(C)=O: 0.0
- C=C[C@H](CC(=O)O)OC/C=C\C(C)=O: 7.5

### C6H6N4O3S2 (±1 kJ/mol)

- O=C(c1nnns1)[C@H]1CSC[C@H]1[N+](=O)[O-]: 0.0
- O=C(c1nnns1)[C@H]1CSC[C@@H]1[N+](=O)[O-]: 3.0

### C8H12O2 (±0.8 kJ/mol)

- COC[C@H]1C[C@@H]1/C=C/C=O: 0.0
- COC[C@H]1C[C@H]1/C=C/C=O: 4.6
- COC[C@H]1C[C@@H]1/C=C\C=O: 10.3
- COC[C@H]1C[C@H]1/C=C\C=O: 16.9

### C14H21NO3 (±3 kJ/mol)

- COc1ccc(CC(=O)O[C@H](C)CN(C)C)cc1: 0.0
- COc1ccc(C[C@H](C)OC(=O)CN(C)C)cc1: 3.9
- CC(C)(C)c1cccn1CC(=O)[C@]1(CO)C[C@H]1O: 90.4
- CCO[C@H]1[C@H]2[C@H](CO[C@@H]2Cc2ccon2)C[C@H]1C: 127.6
- COCC(C)(C)c1c(OC)ccc(C)c1/C=N\O: 222.3

### C5H9FO (±0.7 kJ/mol)

- OC[C@H]1C[C@H]1CF: 0.0
- OC[C@H]1C[C@@H]1CF: 0.9

### C15H26N4O2 (±4 kJ/mol)

- O=C(N[C@H]1CCC[C@H]2NCN[C@H]2C1)N[C@@]12COCC[C@@H]1C2: 0.0
- C[C@H]1C[C@H](CC[C@H](NN)c2cnc[nH]2)[C@@H](CCO)[C@@H]1C=O: 37.9
- CN[C@]1(OC)[C@H]2CCC[C@H](C=O)CC[C@@H]2C[C@@]1(C#N)NN: 135.1
- C#C[C@]1(NCNN)CCC[C@@H](C(=O)N[C@@H]2CCCOC2)C1: 174.9